# Conformers, calculated (gas phase, atoms numbered as in the SMILES, hydrogens last, machine-learned potential, ±0.004 eV)

## N=C(O)Cc1cccs1

conformer	shape	ΔE (eV)
1	N1-C2-O3-H11 0°; N1-C2-C4-C5 -3°; C2-C4-C5-C6 94°	0.000
2	N1-C2-O3-H11 171°; N1-C2-C4-C5 -134°; C2-C4-C5-C6 79°	0.154
3	N1-C2-O3-H11 -3°; N1-C2-C4-C5 113°; C2-C4-C5-C6 111°	0.200

## C(=N/c1ccccc1)/C1CNCNC1

conformer	shape	ΔE (eV)
1	C1-N2-C3-C4 90°; N2-C1-C9-C10 115°; C1 on C9 equatorial	0.000
2	C1-N2-C3-C4 -86°; N2-C1-C9-C10 134°; C1 on C9 equatorial	0.009
3	C1-N2-C3-C4 -101°; N2-C1-C9-C10 -86°; C1 on C9 equatorial	0.115
4	C1-N2-C3-C4 -83°; N2-C1-C9-C10 -32°; C1 on C9 equatorial	0.130
5	C1-N2-C3-C4 -98°; N2-C1-C9-C10 -74°; C1 on C9 equatorial	0.145

## C#CCCOC(=N)CO

conformer	shape	ΔE (eV)
1	C2-C3-C4-O5 -175°; C3-C4-O5-C6 -80°; C4-O5-C6-N7 -1°; O5-C6-C8-O9 174°; C6-C8-O9-H18 -80°	0.000
2	C2-C3-C4-O5 180°; C3-C4-O5-C6 -180°; C4-O5-C6-N7 2°; O5-C6-C8-O9 -174°; C6-C8-O9-H18 77°	0.005
3	C2-C3-C4-O5 180°; C3-C4-O5-C6 180°; C4-O5-C6-N7 0°; O5-C6-C8-O9 -180°; C6-C8-O9-H18 -180°; hydrogen bond N7-H···O9 2.21 Å	0.017
4	C2-C3-C4-O5 66°; C3-C4-O5-C6 -175°; C4-O5-C6-N7 0°; O5-C6-C8-O9 -174°; C6-C8-O9-H18 79°	0.018
5	C2-C3-C4-O5 -180°; C3-C4-O5-C6 -179°; C4-O5-C6-N7 -1°; O5-C6-C8-O9 -180°; C6-C8-O9-H18 0°; hydrogen bond O9-H···N7 2.03 Å	0.027

## CN(C)C[SiH2]Cl

conformer	shape	ΔE (eV)
1	C1-N2-C4-Si5 151°; N2-C4-Si5-Cl6 172°	0.000
2	C1-N2-C4-Si5 173°; N2-C4-Si5-Cl6 88°	0.019
3	C1-N2-C4-Si5 69°; N2-C4-Si5-Cl6 84°	0.097
4	C1-N2-C4-Si5 -63°; N2-C4-Si5-Cl6 180°	0.099

## N#CCc1cccc(C[C@H]2CO2)c1

conformer	shape	ΔE (eV)
1	C2-C3-C4-C5 0°; C7-C8-C9-C10 -126°; C8-C9-C10-C11 -147°	0.000
2	C2-C3-C4-C5 -164°; C7-C8-C9-C10 104°; C8-C9-C10-C11 95°	0.011
3	C2-C3-C4-C5 -83°; C7-C8-C9-C10 -109°; C8-C9-C10-C11 -145°	0.023
4	C2-C3-C4-C5 -66°; C7-C8-C9-C10 -75°; C8-C9-C10-C11 -21°	0.035
5	C2-C3-C4-C5 90°; C7-C8-C9-C10 -91°; C8-C9-C10-C11 93°	0.049

## COCC(=O)[C@]1(O)C[C@H](CO)[C@@H](C#N)[C@H](CNc2nnon2)S1

conformer	shape	ΔE (eV)
1	C1-O2-C3-C4 -159°; O2-C3-C4-O5 -152°; C3-C4-C6-O7 -60°; C4-C6-O7-H29 52°; C8-C9-C10-O11 -66°; C4 on C6 equatorial; O7 on C6 axial; C10 on C9 equatorial; C13 on C12 equatorial; C16 on C15 equatorial; hydrogen bond O7-H···O2 1.85 Å	0.000
2	C1-O2-C3-C4 171°; O2-C3-C4-O5 150°; C3-C4-C6-O7 -175°; C4-C6-O7-H29 15°; C8-C9-C10-O11 -65°; C4 on C6 equatorial; O7 on C6 axial; C10 on C9 equatorial; C13 on C12 equatorial; C16 on C15 equatorial; hydrogen bond O7-H···O5 1.97 Å	0.103
3	C1-O2-C3-C4 77°; O2-C3-C4-O5 -134°; C3-C4-C6-O7 -56°; C4-C6-O7-H29 50°; C8-C9-C10-O11 -64°; C4 on C6 equatorial; O7 on C6 axial; C10 on C9 equatorial; C13 on C12 equatorial; C16 on C15 equatorial; hydrogen bond O7-H···O2 1.93 Å	0.138
4	C1-O2-C3-C4 171°; O2-C3-C4-O5 150°; C3-C4-C6-O7 -175°; C4-C6-O7-H29 15°; C8-C9-C10-O11 -64°; C4 on C6 equatorial; O7 on C6 axial; C10 on C9 equatorial; C13 on C12 equatorial; C16 on C15 equatorial; hydrogen bond O7-H···O5 1.97 Å	0.139
5	C1-O2-C3-C4 178°; O2-C3-C4-O5 -9°; C3-C4-C6-O7 167°; C4-C6-O7-H29 21°; C8-C9-C10-O11 56°; C4 on C6 equatorial; O7 on C6 axial; C10 on C9 equatorial; C13 on C12 equatorial; C16 on C15 equatorial; hydrogen bond O7-H···O5 2.01 Å	0.149